Computed geometry and vibrations (isolated molecules, Å, at the energy minimum)

ClCC[P@@H]CCl, C3H7Cl2P:

13
C3H7Cl2P
Cl 2.21 0.37 -0.84
C 0.79 1.46 -0.89
C -0.32 0.97 0.01
P -1.02 -0.66 -0.53
C -0.13 -1.86 0.54
Cl -0.11 -1.48 2.29
H 1.15 2.44 -0.58
H 0.48 1.51 -1.93
H -1.15 1.69 -0.06
H -0.00 0.93 1.05
H -2.19 -0.60 0.26
H -0.61 -2.83 0.44
H 0.90 -1.94 0.22

Harmonic vibrations (cm^-1): 35, 91, 144, 185, 236, 323, 388, 620, 641, 679, 735, 768, 791, 897, 943, 969, 1048, 1147, 1178, 1212, 1248, 1310, 1334, 1444, 1453, 1494, 2420, 3042, 3088, 3093, 3106, 3152, 3164
Zero-point energy: 60.6 kcal/mol
Entropy at 298.15 K (vibrations below 60 cm^-1 counted as 60): 376.2 J/(mol K)
Rotational constants (GHz): 2.485, 1.073, 0.907

ClCC[P@@H]Oc1ccccc1, C8H10ClOP:

21
C8H10ClOP
Cl 4.03 -2.94 -1.06
C 2.86 -1.87 -0.24
C 2.93 -0.47 -0.79
P 1.76 0.71 -0.02
O 0.40 -0.23 -0.22
C -0.84 0.29 0.02
C -1.06 1.32 0.93
C -2.36 1.79 1.14
C -3.43 1.23 0.46
C -3.20 0.19 -0.44
C -1.91 -0.28 -0.66
H 1.88 -2.31 -0.38
H 3.11 -1.89 0.82
H 3.93 -0.05 -0.64
H 2.74 -0.47 -1.86
H 2.08 0.36 1.32
H -0.23 1.76 1.48
H -2.52 2.59 1.85
H -4.43 1.59 0.63
H -4.02 -0.25 -0.98
H -1.71 -1.08 -1.36

Harmonic vibrations (cm^-1): 24, 41, 53, 91, 134, 186, 233, 251, 338, 375, 418, 506, 562, 620, 693, 700, 723, 740, 762, 775, 830, 862, 891, 905, 954, 978, 999, 1000, 1019, 1045, 1072, 1099, 1148, 1171, 1190, 1235, 1266, 1307, 1319, 1329, 1354, 1458, 1490, 1498, 1530, 1639, 1648, 2321, 3047, 3096, 3104, 3168, 3183, 3190, 3198, 3207, 3214
Zero-point energy: 101.8 kcal/mol
Entropy at 298.15 K (vibrations below 60 cm^-1 counted as 60): 448.4 J/(mol K)
Rotational constants (GHz): 2.387, 0.309, 0.282

ClC[P@@H]Cc1ccccc1, C8H10ClP:

20
C8H10ClP
Cl 0.72 3.39 -0.17
C 0.96 2.10 -1.39
P -0.57 1.31 -2.04
C -1.40 0.84 -0.46
C -0.64 -0.28 0.21
C 0.21 -0.01 1.28
C 0.94 -1.04 1.88
C 0.82 -2.34 1.41
C -0.02 -2.61 0.34
C -0.74 -1.59 -0.26
H 1.51 2.55 -2.22
H 1.59 1.34 -0.93
H -1.28 2.51 -2.28
H -2.40 0.51 -0.72
H -1.48 1.70 0.20
H 0.30 1.00 1.65
H 1.59 -0.82 2.72
H 1.38 -3.14 1.88
H -0.12 -3.63 -0.03
H -1.39 -1.80 -1.10

Harmonic vibrations (cm^-1): 31, 58, 93, 132, 180, 254, 310, 357, 411, 483, 546, 617, 628, 689, 710, 711, 750, 767, 808, 859, 868, 890, 934, 948, 989, 1006, 1018, 1050, 1088, 1143, 1173, 1175, 1200, 1213, 1245, 1260, 1331, 1364, 1442, 1469, 1489, 1532, 1631, 1652, 2404, 3054, 3084, 3116, 3150, 3172, 3176, 3188, 3197, 3209
Zero-point energy: 99.0 kcal/mol
Entropy at 298.15 K (vibrations below 60 cm^-1 counted as 60): 419.5 J/(mol K)
Rotational constants (GHz): 1.725, 0.603, 0.496

Cl[P@@H]CC1CCC1, C5H10ClP:

17
C5H10ClP
Cl -0.13 3.43 0.61
P 1.36 2.17 1.28
C 0.44 0.58 1.41
C -0.34 0.14 0.20
C 0.42 -0.21 -1.10
C -0.60 -1.35 -1.33
C -0.93 -1.29 0.18
H 1.92 1.91 0.01
H -0.20 0.65 2.30
H 1.22 -0.15 1.65
H -1.13 0.86 -0.02
H 0.51 0.56 -1.86
H 1.41 -0.61 -0.87
H -0.23 -2.29 -1.74
H -1.44 -1.00 -1.93
H -1.96 -1.43 0.49
H -0.29 -1.98 0.74

Harmonic vibrations (cm^-1): 44, 96, 139, 167, 251, 357, 401, 505, 603, 691, 730, 791, 793, 872, 910, 919, 939, 968, 986, 1055, 1087, 1133, 1198, 1210, 1255, 1258, 1264, 1270, 1284, 1307, 1386, 1444, 1483, 1491, 1517, 2392, 3005, 3044, 3052, 3067, 3071, 3078, 3115, 3117, 3134
Zero-point energy: 88.5 kcal/mol
Entropy at 298.15 K (vibrations below 60 cm^-1 counted as 60): 377.8 J/(mol K)
Rotational constants (GHz): 3.536, 0.905, 0.842

Clc1ccc(C[P@@H]C2CC2)cc1, C10H12ClP:

24
C10H12ClP
Cl 4.05 -1.82 2.01
C 2.53 -1.63 1.20
C 1.42 -1.20 1.91
C 0.20 -1.06 1.25
C 0.08 -1.34 -0.11
C -1.22 -1.14 -0.83
P -1.38 0.48 -1.74
C -0.86 1.65 -0.45
C -1.26 3.10 -0.63
C -1.95 2.26 0.40
C 1.22 -1.77 -0.80
C 2.44 -1.92 -0.16
H 1.51 -0.98 2.96
H -0.66 -0.72 1.80
H -2.05 -1.18 -0.13
H -1.37 -1.92 -1.57
H -0.15 0.40 -2.43
H 0.08 1.47 0.04
H -0.56 3.84 -0.29
H -1.81 3.36 -1.52
H -1.73 2.44 1.44
H -2.97 1.97 0.19
H 1.15 -1.99 -1.86
H 3.31 -2.26 -0.69

Harmonic vibrations (cm^-1): 29, 42, 60, 88, 127, 186, 251, 286, 306, 350, 368, 412, 415, 515, 623, 641, 652, 702, 716, 756, 787, 816, 829, 839, 852, 853, 919, 934, 961, 967, 979, 1035, 1057, 1078, 1086, 1116, 1120, 1138, 1164, 1196, 1204, 1220, 1223, 1257, 1310, 1321, 1337, 1438, 1462, 1473, 1507, 1530, 1619, 1645, 2388, 3048, 3100, 3139, 3146, 3162, 3175, 3178, 3210, 3212, 3228, 3241
Zero-point energy: 120.1 kcal/mol
Entropy at 298.15 K (vibrations below 60 cm^-1 counted as 60): 460.2 J/(mol K)
Rotational constants (GHz): 1.470, 0.332, 0.302

Clc1ccc(C[P@@H]c2ccc(Cl)cc2)cc1, C13H11Cl2P:

27
C13H11Cl2P
Cl -4.21 1.03 1.56
C -2.48 1.08 1.46
C -1.74 -0.08 1.68
C -0.36 -0.02 1.60
C 0.30 1.17 1.30
C 1.79 1.20 1.13
P 2.38 1.03 -0.64
C 1.36 -0.38 -1.19
C 0.06 -0.24 -1.68
C -0.68 -1.35 -2.05
C -0.13 -2.61 -1.90
Cl -1.06 -4.00 -2.34
C 1.16 -2.78 -1.42
C 1.90 -1.66 -1.07
C -0.46 2.32 1.09
C -1.85 2.28 1.17
H -2.25 -1.00 1.91
H 0.22 -0.93 1.76
H 2.21 2.14 1.49
H 2.26 0.39 1.69
H 1.56 2.05 -1.17
H -0.38 0.75 -1.77
H -1.69 -1.24 -2.43
H 1.57 -3.78 -1.32
H 2.91 -1.79 -0.71
H 0.03 3.25 0.85
H -2.44 3.17 1.01

Harmonic vibrations (cm^-1): 14, 35, 41, 66, 80, 128, 179, 210, 256, 308, 323, 330, 349, 368, 408, 411, 415, 503, 517, 537, 621, 638, 642, 691, 710, 721, 751, 762, 826, 832, 839, 845, 851, 874, 956, 961, 966, 978, 984, 1034, 1035, 1110, 1115, 1120, 1121, 1134, 1160, 1197, 1202, 1218, 1254, 1293, 1310, 1326, 1337, 1416, 1438, 1462, 1517, 1530, 1603, 1619, 1626, 1645, 2404, 3047, 3101, 3172, 3173, 3176, 3183, 3210, 3210, 3211, 3211
Zero-point energy: 125.6 kcal/mol
Entropy at 298.15 K (vibrations below 60 cm^-1 counted as 60): 514.4 J/(mol K)
Rotational constants (GHz): 0.447, 0.280, 0.188